Conformers, computed (gas phase, atoms numbered as in the SMILES, hydrogens last, ±0.1 kcal/mol)

N#C[C@@H]1C[C@H](CF)N[C@H]1Br

| conformer | shape | energy above the lowest (kcal/mol) |
| --- | --- | --- |
| 1 | C4-C5-C6-F7 -179° | 0.00 |
| 2 | C4-C5-C6-F7 68° | 0.47 |
| 3 | C4-C5-C6-F7 -50° | 1.80 |
| 4 | C4-C5-C6-F7 -58° | 6.01 |

C=CCc1cccc(/C=C/CCl)c1

| conformer | shape | energy above the lowest (kcal/mol) |
| --- | --- | --- |
| 1 | C1-C2-C3-C4 1°; C2-C3-C4-C5 -91°; C7-C8-C9-C10 10°; C9-C10-C11-Cl12 117° | 0.00 |
| 2 | C1-C2-C3-C4 0°; C2-C3-C4-C5 91°; C7-C8-C9-C10 -1°; C9-C10-C11-Cl12 118° | 0.00 |
| 3 | C1-C2-C3-C4 119°; C2-C3-C4-C5 125°; C7-C8-C9-C10 2°; C9-C10-C11-Cl12 -117° | 0.04 |
| 4 | C1-C2-C3-C4 118°; C2-C3-C4-C5 128°; C7-C8-C9-C10 -165°; C9-C10-C11-Cl12 118° | 0.04 |
| 5 | C1-C2-C3-C4 119°; C2-C3-C4-C5 120°; C7-C8-C9-C10 -173°; C9-C10-C11-Cl12 115° | 0.04 |

CO[C@@]1(C)C[C@@](C(=O)O)([Si](C)(C)C)CN[C@@H]1Cl

| conformer | shape | energy above the lowest (kcal/mol) |
| --- | --- | --- |
| 1 | C1-O2-C3-C4 32°; C5-C6-C7-O8 -132°; C6-C7-O9-H26 179°; C5-C6-Si10-C11 78°; O2 on C3 equatorial; C4 on C3 axial; C7 on C6 axial; Si10 on C6 equatorial; Cl17 on C16 equatorial | 0.00 |
| 2 | C1-O2-C3-C4 -52°; C5-C6-C7-O8 44°; C6-C7-O9-H26 -176°; C5-C6-Si10-C11 -45°; O2 on C3 equatorial; C4 on C3 axial; C7 on C6 axial; Si10 on C6 equatorial; Cl17 on C16 equatorial | 0.04 |
| 3 | C1-O2-C3-C4 165°; C5-C6-C7-O8 -132°; C6-C7-O9-H26 179°; C5-C6-Si10-C11 -43°; O2 on C3 equatorial; C4 on C3 axial; C7 on C6 axial; Si10 on C6 equatorial; Cl17 on C16 equatorial | 0.16 |
| 4 | C1-O2-C3-C4 -53°; C5-C6-C7-O8 73°; C6-C7-O9-H26 18°; C5-C6-Si10-C11 -42°; O2 on C3 equatorial; C4 on C3 axial; C7 on C6 axial; Si10 on C6 equatorial; Cl17 on C16 equatorial; hydrogen bond O9-H···N15 1.84 Å | 0.66 |